Heats of reaction (computed, isolated molecules, 298.15 K, from a machine-learned potential, ±0.03 eV):

{"reaction": "C[N+](C)([O-])CCC(=O)O + C (methane) -> CC(=O)O (acetic acid) + CC[N+](C)(C)[O-]", "type": "exchange of groups with methane", "heat_of_reaction_ev": 0.356, "gibbs_energy_of_reaction_ev": 0.203}
{"reaction": "C[N+](C)([O-])CCC(=O)O + CN (methylamine) -> CNC(=O)CC[N+](C)(C)[O-] + O (water)", "type": "condensation of the acid with methylamine", "heat_of_reaction_ev": -0.233, "gibbs_energy_of_reaction_ev": -0.229}
{"reaction": "O=S(=O)(CCO)NCF + C (methane) -> CCS(=O)(=O)NCF + CO (methanol)", "type": "exchange of groups with methane", "heat_of_reaction_ev": 0.268, "gibbs_energy_of_reaction_ev": 0.153}
{"reaction": "O=S(=O)(CCO)NCF -> O=CCS(=O)(=O)NCF + [H][H] (hydrogen)", "type": "loss of hydrogen from the alcohol", "heat_of_reaction_ev": 0.909, "gibbs_energy_of_reaction_ev": 0.523}
{"reaction": "CC#CCC(N)(O)c1ccc(Cl)cc1 + ClCl (chlorine) -> CC#CCC(N)(O)c1ccc(Cl)cc1Cl + Cl (hydrogen chloride)", "type": "chlorination of the aromatic ring", "heat_of_reaction_ev": -1.071, "gibbs_energy_of_reaction_ev": -1.029}
{"reaction": "CC#CCC(N)(O)c1ccc(Cl)cc1 + C (methane) -> CC#CC + CC(N)(O)c1ccc(Cl)cc1", "type": "exchange of groups with methane", "heat_of_reaction_ev": 0.179, "gibbs_energy_of_reaction_ev": 0.107}